**Conformers, computed (isolated molecules, atoms numbered as in the SMILES, hydrogens last, ±0.4 kJ/mol)**

CC(C)C[C@H](C)[C@]1(Cl)NC[C@H]2C[C@H](C)CC[C@@H]2N1

{"conformer": "1", "shape": "C1-C2-C4-C5 166°; C2-C4-C5-C6 -83°; C4-C5-C7-Cl8 55°; C5 on C7 equatorial; Cl8 on C7 axial; C12 on C11 equatorial; C16 on C17 equatorial; C10 on C11 equatorial; C14 on C13 axial; N18 on C17 equatorial", "relative_energy_kj_per_mol": 0.00}
{"conformer": "2", "shape": "C1-C2-C4-C5 -59°; C2-C4-C5-C6 -61°; C4-C5-C7-Cl8 -59°; C5 on C7 equatorial; Cl8 on C7 axial; C12 on C11 equatorial; C16 on C17 equatorial; C10 on C11 equatorial; C14 on C13 axial; N18 on C17 equatorial", "relative_energy_kj_per_mol": 3.60}

CC(C)C[C@H](C)[C@]1(Cl)NC[C@@H]2C[C@H](C)CC[C@@H]2N1

{"conformer": "1", "shape": "C1-C2-C4-C5 -177°; C2-C4-C5-C6 -98°; C4-C5-C7-Cl8 -67°", "relative_energy_kj_per_mol": 0.00}
{"conformer": "2", "shape": "C1-C2-C4-C5 -180°; C2-C4-C5-C6 -175°; C4-C5-C7-Cl8 48°", "relative_energy_kj_per_mol": 1.34}

C=C[C@H](N/C=C/c1cccs1)C(F)(F)F

{"conformer": "1", "shape": "C1-C2-C3-N4 -1°; C2-C3-N4-C5 77°; C3-N4-C5-C6 5°; C5-C6-C7-C8 172°; C2-C3-C12-F13 71°", "relative_energy_kj_per_mol": 0.00}
{"conformer": "2", "shape": "C1-C2-C3-N4 -13°; C2-C3-N4-C5 159°; C3-N4-C5-C6 153°; C5-C6-C7-C8 179°; C2-C3-C12-F13 -175°", "relative_energy_kj_per_mol": 0.46}
{"conformer": "3", "shape": "C1-C2-C3-N4 -1°; C2-C3-N4-C5 78°; C3-N4-C5-C6 4°; C5-C6-C7-C8 -28°; C2-C3-C12-F13 -50°", "relative_energy_kj_per_mol": 2.90}
{"conformer": "4", "shape": "C1-C2-C3-N4 -13°; C2-C3-N4-C5 158°; C3-N4-C5-C6 153°; C5-C6-C7-C8 9°; C2-C3-C12-F13 -55°", "relative_energy_kj_per_mol": 5.33}
{"conformer": "5", "shape": "C1-C2-C3-N4 128°; C2-C3-N4-C5 -57°; C3-N4-C5-C6 -150°; C5-C6-C7-C8 -175°; C2-C3-C12-F13 60°", "relative_energy_kj_per_mol": 7.08}

CN(C)c1cccc(CCS(C)(=O)=O)c1

{"conformer": "1", "shape": "C1-N2-C4-C5 15°; C7-C8-C9-C10 -70°; C8-C9-C10-S11 -66°; C9-C10-S11-C12 83°", "relative_energy_kj_per_mol": 0.00}
{"conformer": "2", "shape": "C1-N2-C4-C5 -18°; C7-C8-C9-C10 -71°; C8-C9-C10-S11 -66°; C9-C10-S11-C12 83°", "relative_energy_kj_per_mol": 0.03}
{"conformer": "3", "shape": "C1-N2-C4-C5 -162°; C7-C8-C9-C10 -84°; C8-C9-C10-S11 -178°; C9-C10-S11-C12 -179°", "relative_energy_kj_per_mol": 6.57}
{"conformer": "4", "shape": "C1-N2-C4-C5 18°; C7-C8-C9-C10 -88°; C8-C9-C10-S11 -179°; C9-C10-S11-C12 -180°", "relative_energy_kj_per_mol": 6.81}

CC[C@]12CC[C@H](/C=N/O)[C@]1(Br)O[C@H]2N

{"conformer": "1", "shape": "C1-C2-C3-C4 -83°; C5-C6-C7-N8 21°; C7-N8-O9-H26 -179°; O12-C13-N14-H28 -72°", "relative_energy_kj_per_mol": 0.00}
{"conformer": "2", "shape": "C1-C2-C3-C4 -83°; C5-C6-C7-N8 120°; C7-N8-O9-H26 -179°; O12-C13-N14-H28 56°", "relative_energy_kj_per_mol": 5.50}

CC[C@]12CC[C@H](/C=N/O)[C@@]1(Br)O[C@@H]2N

{"conformer": "1", "shape": "C1-C2-C3-C4 -60°; C5-C6-C7-N8 -2°; C7-N8-O9-H26 -180°; O12-C13-N14-H28 72°", "relative_energy_kj_per_mol": 0.00}
{"conformer": "2", "shape": "C1-C2-C3-C4 -60°; C5-C6-C7-N8 115°; C7-N8-O9-H26 -178°; O12-C13-N14-H28 72°", "relative_energy_kj_per_mol": 3.19}
{"conformer": "3", "shape": "C1-C2-C3-C4 55°; C5-C6-C7-N8 -1°; C7-N8-O9-H26 -179°; O12-C13-N14-H28 -70°", "relative_energy_kj_per_mol": 16.26}
{"conformer": "4", "shape": "C1-C2-C3-C4 -69°; C5-C6-C7-N8 121°; C7-N8-O9-H26 -178°; O12-C13-N14-H28 -49°", "relative_energy_kj_per_mol": 18.08}
{"conformer": "5", "shape": "C1-C2-C3-C4 -68°; C5-C6-C7-N8 4°; C7-N8-O9-H26 179°; O12-C13-N14-H28 71°", "relative_energy_kj_per_mol": 18.25}